Conformers (calculated, gas phase, atoms numbered as in the SMILES, hydrogens last, machine-learned potential, ±0.1 kcal/mol)

**C1CS[C@H]2C[C@H](OC[C@@H]3CCC[C@@H]4NCS[C@H]34)C[C@H]2C1**

{"conformer": "1", "shape": "C5-C6-O7-C8 75°; C6-O7-C8-C9 -174°; O7-C8-C9-C10 62°; hydrogen bond N14-H···O7 2.08 Å", "energy_above_the_lowest_kcal_per_mol": 0.00}
{"conformer": "2", "shape": "C5-C6-O7-C8 169°; C6-O7-C8-C9 174°; O7-C8-C9-C10 -60°", "energy_above_the_lowest_kcal_per_mol": 2.66}
{"conformer": "3", "shape": "C5-C6-O7-C8 72°; C6-O7-C8-C9 83°; O7-C8-C9-C10 -173°", "energy_above_the_lowest_kcal_per_mol": 2.97}
{"conformer": "4", "shape": "C5-C6-O7-C8 80°; C6-O7-C8-C9 -171°; O7-C8-C9-C10 62°; hydrogen bond N14-H···O7 2.08 Å", "energy_above_the_lowest_kcal_per_mol": 3.21}
{"conformer": "5", "shape": "C5-C6-O7-C8 168°; C6-O7-C8-C9 160°; O7-C8-C9-C10 61°", "energy_above_the_lowest_kcal_per_mol": 3.24}

**C1CS[C@H]2C[C@H]3SCC[C@@H]3[C@H]2C1**

{"conformer": "1", "shape": "C5 on C4 equatorial; C10 on C11 axial", "energy_above_the_lowest_kcal_per_mol": 0.00}
{"conformer": "2", "shape": "differs in other angles", "energy_above_the_lowest_kcal_per_mol": 0.41}

**C1CS[C@H]2C[C@H]3SCC[C@@H]3[C@@H]2C1**

{"conformer": "1", "shape": "C5 on C4 equatorial; C10 on C11 equatorial", "energy_above_the_lowest_kcal_per_mol": 0.00}
{"conformer": "2", "shape": "differs in other angles", "energy_above_the_lowest_kcal_per_mol": 2.91}

**C1CS[C@H]2CC[C@H](CN3CC[C@H]4OCC[C@H]43)[C@H]2C1**

{"conformer": "1", "shape": "C6-C7-C8-N9 180°; C7-C8-N9-C10 -75°", "energy_above_the_lowest_kcal_per_mol": 0.00}
{"conformer": "2", "shape": "C6-C7-C8-N9 -179°; C7-C8-N9-C10 167°; C5 on C4 axial; C7 on C17 equatorial", "energy_above_the_lowest_kcal_per_mol": 0.48}
{"conformer": "3", "shape": "C6-C7-C8-N9 176°; C7-C8-N9-C10 -73°", "energy_above_the_lowest_kcal_per_mol": 0.94}
{"conformer": "4", "shape": "C6-C7-C8-N9 63°; C7-C8-N9-C10 -170°", "energy_above_the_lowest_kcal_per_mol": 1.29}
{"conformer": "5", "shape": "C6-C7-C8-N9 60°; C7-C8-N9-C10 -166°; C5 on C4 axial; C7 on C17 equatorial", "energy_above_the_lowest_kcal_per_mol": 1.39}

**C1CS[C@H]2CC[C@H](CN3CC[C@@H]4OCC[C@@H]43)[C@@H]2C1**

{"conformer": "1", "shape": "C6-C7-C8-N9 57°; C7-C8-N9-C10 -174°; C5 on C4 equatorial; C7 on C17 equatorial", "energy_above_the_lowest_kcal_per_mol": 0.00}
{"conformer": "2", "shape": "C6-C7-C8-N9 58°; C7-C8-N9-C10 65°; C5 on C4 equatorial; C7 on C17 equatorial", "energy_above_the_lowest_kcal_per_mol": 0.34}
{"conformer": "3", "shape": "C6-C7-C8-N9 167°; C7-C8-N9-C10 -74°; C5 on C4 equatorial; C7 on C17 equatorial", "energy_above_the_lowest_kcal_per_mol": 1.02}
{"conformer": "4", "shape": "C6-C7-C8-N9 167°; C7-C8-N9-C10 169°; C5 on C4 equatorial; C7 on C17 equatorial", "energy_above_the_lowest_kcal_per_mol": 1.29}
{"conformer": "5", "shape": "C6-C7-C8-N9 -67°; C7-C8-N9-C10 -154°; C5 on C4 equatorial; C7 on C17 equatorial", "energy_above_the_lowest_kcal_per_mol": 1.33}

**C1CS[C@H]2CC[C@@H](CN3CC[C@H]4OCC[C@H]43)[C@H]2C1**

{"conformer": "1", "shape": "C6-C7-C8-N9 179°; C7-C8-N9-C10 -168°; C5 on C4 axial; C7 on C17 equatorial", "energy_above_the_lowest_kcal_per_mol": 0.00}
{"conformer": "2", "shape": "C6-C7-C8-N9 -61°; C7-C8-N9-C10 -69°; C5 on C4 axial; C7 on C17 equatorial", "energy_above_the_lowest_kcal_per_mol": 0.10}
{"conformer": "3", "shape": "C6-C7-C8-N9 -166°; C7-C8-N9-C10 -82°; C5 on C4 axial; C7 on C17 equatorial", "energy_above_the_lowest_kcal_per_mol": 1.35}
{"conformer": "4", "shape": "C6-C7-C8-N9 -84°; C7-C8-N9-C10 -174°; C5 on C4 axial; C7 on C17 equatorial", "energy_above_the_lowest_kcal_per_mol": 2.22}
{"conformer": "5", "shape": "C6-C7-C8-N9 -166°; C7-C8-N9-C10 -80°; C5 on C4 axial; C7 on C17 equatorial", "energy_above_the_lowest_kcal_per_mol": 2.91}